Conformers, calculated (isolated molecules, atoms numbered as in the SMILES, hydrogens last, ±0.004 eV):

O=C(O)N(O)C1CC1

conformer: shape, relative energy (eV)
1: O1-C2-O3-H9 1°; O1-C2-N4-O5 13°; C2-N4-O5-H10 -10°; C2-N4-C6-C7 79°; hydrogen bond O5-H···O1 1.96 Å, 0.000
2: O1-C2-O3-H9 0°; O1-C2-N4-O5 -156°; C2-N4-O5-H10 -104°; C2-N4-C6-C7 79°, 0.077
3: O1-C2-O3-H9 180°; O1-C2-N4-O5 -14°; C2-N4-O5-H10 10°; C2-N4-C6-C7 -154°; hydrogen bond O5-H···O1 1.93 Å, 0.120

C[C@@H]1CC[C@@H]2CCOC[C@@H]2C1

1: differs in other angles, 0.000
2: differs in other angles, 0.003
3: differs in other angles, 0.119
4: differs in other angles, 0.252

C[C@@H]1CC[C@@H]2CCOC[C@H]2C1

1: differs in other angles, 0.000
2: differs in other angles, 0.260
3: differs in other angles, 0.340

C[C@@H]1CC[C@H]2CCOC[C@@H]2C1

1: C1 on C2 equatorial; C6 on C5 equatorial; C9 on C10 equatorial; C4 on C5 equatorial; C11 on C10 equatorial, 0.000
2: differs in other angles, 0.252

CC(C)(C)C=C=C[Si](C)(C)C

1: C1-C2-C5-C6 0°; C6-C7-Si8-C9 5°, 0.000
2: C1-C2-C5-C6 119°; C6-C7-Si8-C9 113°, 0.001

C(=N\c1nccnn1)/c1cccc2ncsc12

1: C1-N2-C3-N4 148°; N2-C1-C9-C10 -180°, 0.000
2: C1-N2-C3-N4 -146°; N2-C1-C9-C10 -3°, 0.130
3: C1-N2-C3-N4 33°; N2-C1-C9-C10 1°, 0.157